Conformers of CN[C@@]1(NN)C[C@@H](C(C)=O)[C@H](C#N)C[C@H]1C(N)=O, calculated (isolated molecules, atoms numbered as in the SMILES, hydrogens last, from a machine-learned potential, ±0.4 kJ/mol)

conformer: shape, ΔE (kJ/mol)
1: C1-N2-C3-N4 64°; N2-C3-N4-N5 49°; C3-N4-N5-H24 -24°; C6-C7-C8-C9 89°; C14-C15-C16-N17 -97°; N2 on C3 equatorial; N4 on C3 axial; C8 on C7 equatorial; C12 on C11 equatorial; C16 on C15 axial; hydrogen bond N5-H···N2 2.29 Å, 0.00
2: C1-N2-C3-N4 72°; N2-C3-N4-N5 60°; C3-N4-N5-H24 171°; C6-C7-C8-C9 -86°; C14-C15-C16-N17 -76°; N2 on C3 equatorial; N4 on C3 axial; C8 on C7 equatorial; C12 on C11 equatorial; C16 on C15 axial, 3.93
3: C1-N2-C3-N4 -154°; N2-C3-N4-N5 -51°; C3-N4-N5-H24 -158°; C6-C7-C8-C9 -137°; C14-C15-C16-N17 -129°; N2 on C3 equatorial; N4 on C3 axial; C8 on C7 equatorial; C12 on C11 equatorial; C16 on C15 axial, 7.98
4: C1-N2-C3-N4 -58°; N2-C3-N4-N5 -66°; C3-N4-N5-H24 -37°; C6-C7-C8-C9 -130°; C14-C15-C16-N17 162°; N2 on C3 equatorial; N4 on C3 axial; C8 on C7 equatorial; C12 on C11 equatorial; C16 on C15 axial; hydrogen bond N17-H···N2 1.94 Å, 9.23
5: C1-N2-C3-N4 -62°; N2-C3-N4-N5 180°; C3-N4-N5-H24 -148°; C6-C7-C8-C9 -71°; C14-C15-C16-N17 -44°; hydrogen bond N2-H···O18 2.11 Å; hydrogen bond N4-H···O18 2.27 Å, 17.60